Calculated positions (Å), relaxed positions (Å), forces (kJ/mol/Å, ±0.9) and work on the way back, half of force times distance (kJ/mol), distorted molecules. Atoms in the order of the SMILES, hydrogens last

O=C(O)c1cccnc1OO:

atom x y z x0 y0 z0 Fx Fy Fz work
O1 1.687 1.835 1.917 1.590 1.756 1.921 86.8 194.8 18.3 -11.9
C2 1.278 0.773 1.636 1.140 0.669 1.657 -314.5 -169.9 -279.2 27.6
O3 1.343 -0.314 2.295 1.310 -0.401 2.442 253.2 -133.7 597.6 45.6
C4 0.318 0.358 0.401 0.352 0.400 0.426 431.8 180.0 586.4 18.5
C5 0.191 1.392 -0.359 0.136 1.469 -0.428 -576.2 218.3 -734.7 49.6
C6 -0.746 1.376 -1.559 -0.589 1.304 -1.603 240.2 -876.5 678.1 35.5
C7 -1.068 -0.067 -1.948 -1.082 0.047 -1.885 462.9 633.7 973.3 63.5
N8 -0.754 -1.006 -1.116 -0.890 -1.006 -1.081 -39.8 -107.6 229.4 6.7
C9 -0.247 -0.788 0.174 -0.201 -0.839 0.034 -77.8 -546.7 -327.6 35.1
O10 -0.002 -2.153 0.919 -0.029 -1.915 0.822 -76.2 607.0 -332.4 89.4
O11 -0.704 -2.911 0.052 -0.665 -3.085 0.266 690.3 -1020.4 2226.0 340.4
H12 1.808 -0.063 3.257 1.833 -0.098 3.195 -144.2 -104.4 -334.3 10.4
H13 0.496 2.315 -0.090 0.551 2.427 -0.147 153.3 253.6 85.8 16.0
H14 -0.579 2.046 -2.198 -0.766 2.129 -2.276 22.6 541.2 -491.8 39.5
H15 -1.421 -0.085 -2.793 -1.652 -0.147 -2.783 -366.5 -183.3 -842.4 43.8
H16 -1.003 -2.847 -0.637 -1.040 -2.711 -0.561 -745.9 513.7 -2052.5 -29.3

Sum of the work: 780.4 kJ/mol. Energy above the relaxed shape: 807.2 kJ/mol

Nc1ccc([C@@H]2CC[C@H](C(F)F)C2=O)cc1:

atom x y z x0 y0 z0 Fx Fy Fz work
N1 -2.967 -3.793 1.193 -2.948 -3.685 1.404 990.9 184.7 709.1 94.2
C2 -2.140 -2.533 0.889 -2.251 -2.605 0.854 -686.4 -609.8 -488.6 68.6
C3 -1.065 -2.321 1.590 -1.157 -2.052 1.524 106.9 813.8 -943.6 135.7
C4 -0.387 -1.188 0.976 -0.431 -1.018 0.953 -471.7 -203.7 -492.0 -1.3
C5 -0.777 -0.545 -0.375 -0.768 -0.507 -0.301 536.2 34.1 494.2 21.3
C6 0.181 0.614 -0.930 0.036 0.597 -0.916 -855.6 146.1 102.8 61.5
C7 1.485 0.353 -1.352 1.480 0.255 -1.304 -39.1 -1018.0 335.7 58.0
C8 2.165 1.467 -1.469 2.176 1.616 -1.452 416.6 945.3 56.3 73.2
C9 1.507 2.695 -0.361 1.544 2.501 -0.372 132.0 -925.5 98.1 91.7
C10 2.397 2.474 0.914 2.360 2.605 0.893 -94.2 635.9 23.8 43.1
F11 2.754 1.282 1.444 2.694 1.358 1.338 -28.3 104.6 -160.1 13.3
F12 3.498 3.364 0.607 3.527 3.256 0.650 -2.1 -204.7 61.3 12.3
C13 0.254 1.864 0.009 0.207 1.829 -0.034 -239.5 167.9 56.4 1.5
O14 -0.611 2.323 0.795 -0.545 2.222 0.821 215.9 -176.4 -185.4 13.6
C15 -1.827 -1.092 -0.924 -1.859 -1.063 -0.961 -413.9 24.0 -611.6 18.3
C16 -2.539 -2.140 -0.463 -2.594 -2.100 -0.398 144.6 39.5 438.1 11.1
H17 -3.836 -3.747 1.014 -3.894 -3.774 1.075 -767.8 96.4 -170.1 15.8
H18 -2.863 -3.648 2.364 -2.907 -3.731 2.409 -101.2 -145.3 -369.8 -0.1
H19 -0.829 -2.623 2.409 -0.879 -2.434 2.498 252.0 -367.5 911.7 -0.5
H20 0.259 -0.640 1.412 0.406 -0.601 1.499 476.6 298.4 329.7 55.2
H21 -0.627 1.149 -1.875 -0.482 0.963 -1.812 244.1 -128.5 220.4 36.6
H22 1.965 -0.396 -0.479 1.940 -0.316 -0.499 -104.3 168.0 -178.6 9.8
H23 1.440 -0.322 -2.170 1.528 -0.343 -2.212 42.3 -39.7 -107.4 4.5
H24 1.830 1.956 -2.336 1.963 2.039 -2.433 60.9 70.4 -173.4 15.4
H25 3.252 1.430 -1.296 3.256 1.549 -1.348 -48.8 22.0 -61.1 2.8
H26 1.168 3.548 -0.821 1.351 3.521 -0.701 38.0 245.1 -26.9 -1.4
H27 1.865 3.149 1.655 1.833 3.117 1.695 66.3 -161.4 12.5 1.8
H28 -2.317 -0.778 -1.930 -2.147 -0.680 -1.932 147.9 23.5 133.5 13.6
H29 -3.461 -2.455 -0.893 -3.436 -2.519 -0.933 -18.3 -39.4 -15.1 1.3

Sum of the work: 871.0 kJ/mol. Energy above the relaxed shape: 896.7 kJ/mol

C[Si](C)(C)CSCc1ccc(C#N)cc1:

atom x y z x0 y0 z0 Fx Fy Fz work
C1 1.423 3.757 0.611 1.405 3.753 0.625 27.7 -81.3 57.6 0.3
Si2 0.139 2.426 0.914 0.119 2.431 0.903 -42.5 32.7 -27.4 0.7
C3 0.420 1.508 2.499 0.451 1.513 2.491 148.3 47.1 6.6 2.4
C4 -1.579 3.172 0.896 -1.591 3.180 0.926 29.5 71.0 12.9 0.3
C5 0.162 1.193 -0.499 0.166 1.196 -0.525 0.0 20.6 -54.1 0.7
S6 1.804 0.543 -0.737 1.826 0.544 -0.762 42.4 -26.0 -20.8 0.7
C7 1.487 -0.779 -1.955 1.502 -0.786 -1.953 120.6 -123.2 221.9 1.6
C8 0.574 -1.841 -1.388 0.588 -1.842 -1.409 60.9 58.6 -58.4 1.0
C9 -0.720 -1.958 -1.852 -0.714 -1.969 -1.889 -38.3 83.9 -155.4 2.3
C10 -1.558 -2.916 -1.384 -1.575 -2.926 -1.366 -122.3 -163.9 143.0 3.1
C11 -1.117 -3.796 -0.343 -1.131 -3.769 -0.349 -132.8 77.9 -96.5 2.3
C12 -1.998 -4.770 0.229 -2.014 -4.758 0.198 50.9 65.1 -67.5 1.0
N13 -2.708 -5.577 0.634 -2.727 -5.558 0.640 -64.2 -69.3 46.7 0.1
C14 0.148 -3.654 0.138 0.172 -3.648 0.143 123.5 -73.2 113.2 1.5
C15 0.985 -2.705 -0.409 1.018 -2.689 -0.385 223.9 17.2 103.2 5.1
H16 1.227 4.296 -0.293 1.229 4.281 -0.313 -1.0 16.2 -64.6 0.5
H17 1.375 4.479 1.412 1.386 4.488 1.432 8.4 22.7 34.9 0.5
H18 2.439 3.321 0.593 2.407 3.324 0.583 -41.7 28.5 -9.8 0.8
H19 0.409 2.164 3.370 0.393 2.183 3.350 -12.3 2.6 -1.9 0.1
H20 1.420 1.039 2.484 1.444 1.061 2.479 -26.4 21.1 -5.1 -0.1
H21 -0.258 0.712 2.652 -0.277 0.715 2.640 -90.7 -71.7 12.5 0.7
H22 -2.352 2.438 1.016 -2.357 2.414 1.055 -35.7 -50.9 2.2 0.7
H23 -1.698 3.877 1.725 -1.690 3.891 1.748 7.0 -4.1 1.3 0.0
H24 -1.802 3.745 -0.008 -1.802 3.713 -0.001 13.8 -13.4 -3.4 0.2
H25 -0.148 1.679 -1.443 -0.182 1.668 -1.448 -10.9 -17.2 41.8 0.2
H26 -0.512 0.371 -0.263 -0.513 0.373 -0.283 -19.3 -2.7 -1.8 0.0
H27 1.093 -0.392 -2.822 1.095 -0.355 -2.868 -87.6 100.0 -190.7 6.1
H28 2.492 -1.187 -2.176 2.484 -1.202 -2.181 -47.8 11.6 11.6 0.1
H29 -1.062 -1.332 -2.690 -1.058 -1.315 -2.678 17.2 -13.0 53.3 0.2
H30 -2.599 -3.007 -1.712 -2.584 -3.023 -1.740 52.8 6.6 -6.1 0.4
H31 0.510 -4.300 0.960 0.508 -4.306 0.931 -26.4 41.4 -62.4 0.8
H32 2.042 -2.607 -0.026 2.021 -2.583 0.005 -127.2 -14.5 -36.8 0.6

Sum of the work: 35.1 kJ/mol. Energy above the relaxed shape: 34.6 kJ/mol

CC(=O)C[C@@H](O)[C@@H](O)C=O:

atom x y z x0 y0 z0 Fx Fy Fz work
C1 1.053 2.219 2.193 1.065 2.158 2.199 128.8 -348.2 -22.9 11.3
C2 0.112 1.619 1.137 0.129 1.624 1.152 406.3 -53.5 193.5 4.8
O3 -0.924 2.115 0.932 -0.943 2.153 0.924 -369.0 143.4 -104.3 6.6
C4 0.628 0.407 0.430 0.585 0.402 0.391 -128.5 -3.9 -197.5 6.6
C5 -0.510 -0.213 -0.433 -0.525 -0.217 -0.440 -11.1 -13.3 3.5 0.1
O6 -1.020 0.636 -1.447 -1.004 0.674 -1.427 5.7 85.0 89.9 2.6
C7 -0.047 -1.436 -1.185 -0.016 -1.447 -1.188 223.1 26.7 -10.4 3.3
O8 0.523 -2.350 -0.313 0.540 -2.370 -0.294 -40.3 -179.4 35.3 1.8
C9 -1.104 -2.069 -1.952 -1.141 -2.085 -1.968 -301.7 -121.4 -129.9 7.6
O10 -1.478 -3.233 -1.770 -1.435 -3.244 -1.787 100.4 145.8 -4.4 1.4
H11 0.716 3.112 2.576 0.711 3.117 2.564 -69.5 192.4 58.2 0.3
H12 1.125 1.461 3.040 1.119 1.448 3.024 -18.3 83.0 -86.7 0.2
H13 2.092 2.259 1.807 2.072 2.255 1.793 -60.1 23.8 12.3 0.5
H14 0.978 -0.347 1.095 0.992 -0.333 1.086 47.1 -41.5 59.0 -0.2
H15 1.428 0.723 -0.256 1.407 0.706 -0.265 0.4 -11.8 29.7 0.0
H16 -1.321 -0.548 0.224 -1.337 -0.528 0.227 3.7 19.8 14.5 0.2
H17 -1.322 1.414 -0.941 -1.341 1.438 -0.943 0.3 -25.8 -50.0 -0.3
H18 0.734 -1.086 -1.920 0.732 -1.104 -1.913 -59.1 -19.7 37.5 0.4
H19 0.036 -3.220 -0.457 0.061 -3.198 -0.444 70.9 140.7 19.4 2.6
H20 -1.678 -1.435 -2.690 -1.672 -1.452 -2.687 70.7 -42.0 53.2 0.6

Sum of the work: 50.3 kJ/mol. Energy above the relaxed shape: 49.2 kJ/mol

CC1=C[C@@H]1[S@](C)=O:

atom x y z x0 y0 z0 Fx Fy Fz work
C1 -1.627 -0.974 1.279 -1.622 -0.997 1.270 87.7 -88.4 -110.5 1.7
C2 -0.682 0.151 1.098 -0.710 0.150 1.129 -78.4 -20.4 48.0 1.9
C3 -0.326 1.347 1.422 -0.317 1.348 1.425 55.2 82.3 5.5 0.3
C4 0.575 0.620 0.449 0.548 0.612 0.451 -204.6 70.1 -84.1 2.4
S5 0.511 1.111 -1.286 0.499 1.101 -1.273 -8.1 3.5 8.6 0.1
C6 1.043 -0.478 -1.956 1.026 -0.490 -1.924 -1.5 -53.9 109.1 2.1
O7 1.621 2.067 -1.520 1.627 2.034 -1.514 5.0 -4.5 -5.1 0.1
H8 -2.090 -1.241 0.302 -2.064 -1.250 0.307 30.5 8.7 62.8 0.5
H9 -1.064 -1.856 1.645 -1.074 -1.872 1.619 -31.3 33.8 -29.1 0.3
H10 -2.398 -0.768 1.980 -2.421 -0.775 1.974 -54.7 38.9 51.6 0.3
H11 -0.419 2.296 1.956 -0.417 2.264 1.974 -1.8 -66.0 -27.4 0.8
H12 1.497 0.231 0.699 1.534 0.243 0.735 195.5 -65.3 65.8 4.4
H13 1.143 -0.385 -3.024 1.117 -0.384 -3.002 -1.1 -1.5 -27.9 -0.3
H14 0.310 -1.255 -1.658 0.282 -1.246 -1.680 25.1 46.4 -36.8 0.3
H15 2.002 -0.734 -1.481 1.994 -0.736 -1.490 -17.1 16.1 -30.6 0.2

Sum of the work: 15.0 kJ/mol. Energy above the relaxed shape: 14.6 kJ/mol